Conformers (calculated, gas phase, atoms numbered as in the SMILES, hydrogens last, ±0.004 eV)

**CS(=O)(=O)c1cc(O)ccc1C(=O)Nc1nnno1**

| conformer | shape | energy above the lowest (eV) |
| --- | --- | --- |
| 1 | C1-S2-C5-C6 102°; C6-C7-O8-H24 2°; C10-C11-C12-O13 -98°; C11-C12-N14-C15 23°; C12-N14-C15-N16 165° | 0.000 |
| 2 | C1-S2-C5-C6 -120°; C6-C7-O8-H24 -1°; C10-C11-C12-O13 33°; C11-C12-N14-C15 -179°; C12-N14-C15-N16 177°; hydrogen bond N14-H···O4 1.83 Å | 0.010 |
| 3 | C1-S2-C5-C6 -102°; C6-C7-O8-H24 -2°; C10-C11-C12-O13 100°; C11-C12-N14-C15 -19°; C12-N14-C15-N16 15° | 0.012 |
| 4 | C1-S2-C5-C6 104°; C6-C7-O8-H24 0°; C10-C11-C12-O13 -112°; C11-C12-N14-C15 178°; C12-N14-C15-N16 -170° | 0.019 |
| 5 | C1-S2-C5-C6 -103°; C6-C7-O8-H24 -179°; C10-C11-C12-O13 109°; C11-C12-N14-C15 -178°; C12-N14-C15-N16 171° | 0.045 |

**O=NCCOC(F)(F)F**

| conformer | shape | energy above the lowest (eV) |
| --- | --- | --- |
| 1 | O1-N2-C3-C4 135°; N2-C3-C4-O5 -70°; C3-C4-O5-C6 175°; C4-O5-C6-F7 58° | 0.000 |
| 2 | O1-N2-C3-C4 0°; N2-C3-C4-O5 179°; C3-C4-O5-C6 -180°; C4-O5-C6-F7 -60° | 0.023 |
| 3 | O1-N2-C3-C4 131°; N2-C3-C4-O5 -67°; C3-C4-O5-C6 -100°; C4-O5-C6-F7 -63° | 0.034 |
| 4 | O1-N2-C3-C4 -2°; N2-C3-C4-O5 -173°; C3-C4-O5-C6 -100°; C4-O5-C6-F7 57° | 0.052 |
| 5 | O1-N2-C3-C4 -132°; N2-C3-C4-O5 -170°; C3-C4-O5-C6 -179°; C4-O5-C6-F7 60° | 0.053 |

**CC/C=C/[C@H]1C[C@H]1c1ccc(F)cc1**

| conformer | shape | energy above the lowest (eV) |
| --- | --- | --- |
| 1 | C1-C2-C3-C4 -1°; C3-C4-C5-C6 148°; C6-C7-C8-C9 -41° | 0.000 |
| 2 | C1-C2-C3-C4 -119°; C3-C4-C5-C6 147°; C6-C7-C8-C9 149° | 0.000 |
| 3 | C1-C2-C3-C4 118°; C3-C4-C5-C6 148°; C6-C7-C8-C9 140° | 0.002 |
| 4 | C1-C2-C3-C4 112°; C3-C4-C5-C6 14°; C6-C7-C8-C9 -28° | 0.029 |
| 5 | C1-C2-C3-C4 -120°; C3-C4-C5-C6 19°; C6-C7-C8-C9 -28° | 0.053 |